# Geometry and vibrations (calculated, isolated molecules, Å, at the energy minimum)

## CO[C@@]1(O)CCC[C@H](S(N)(=O)=O)N1, C6H14N2O4S

Vibrational wavenumbers, cm⁻¹: 65, 80, 114, 140, 150, 205, 212, 263, 267, 280, 328, 336, 366, 379, 429, 443, 487, 501, 522, 525, 576, 600, 629, 678, 758, 815, 868, 887, 899, 913, 949, 973, 1017, 1072, 1091, 1098, 1120, 1136, 1147, 1175, 1187, 1201, 1218, 1226, 1263, 1284, 1310, 1336, 1360, 1382, 1385, 1414, 1420, 1470, 1484, 1493, 1499, 1504, 1515, 1524, 1598, 3029, 3039, 3045, 3060, 3090, 3098, 3102, 3112, 3115, 3150, 3489, 3526, 3640, 3791
Zero-point energy: 6.128 eV
Entropy at 298.15 K (vibrations below 60 cm^-1 counted as 60): 468.2 J/(mol K)
Rotational constants (GHz): 1.345, 0.462, 0.428

27
CO[C@@]1(O)CCC[C@H](S(N)(=O)=O)N1 C6H14N2O4S
H -1.360 -0.153 -2.037
O 0.104 -2.523 -2.304
H 1.362 0.297 -0.734
H -0.305 -1.529 2.480
N 0.063 -1.052 0.172
H -0.412 2.195 -0.323
C -0.494 -0.160 1.176
C 0.319 1.596 2.564
O -1.011 -0.931 2.213
N 2.384 -2.277 -1.408
H 1.274 1.908 2.976
H -2.443 0.012 0.368
O 1.676 -0.853 -3.284
C -1.630 0.693 0.624
O 0.611 0.602 1.595
H -2.006 2.013 -1.037
H 2.112 -2.658 -0.512
H -0.172 2.462 2.115
C -0.583 0.516 -1.658
H -0.176 1.068 -2.504
S 1.134 -1.544 -2.161
H 3.196 -1.679 -1.350
H -0.673 -1.694 -0.108
C -1.169 1.461 -0.610
H -2.006 1.362 1.396
C 0.511 -0.326 -1.011
H -0.306 1.195 3.361

## COC(=O)n1c(CC(=O)c2ccccc2)ccc1NN, C14H15N3O3

Vibrational wavenumbers, cm⁻¹: 14, 32, 38, 57, 76, 105, 135, 141, 151, 152, 169, 200, 230, 266, 300, 318, 338, 358, 383, 396, 408, 422, 444, 470, 569, 603, 613, 624, 636, 662, 678, 703, 749, 752, 766, 780, 803, 813, 848, 852, 866, 932, 952, 970, 1000, 1003, 1006, 1017, 1018, 1041, 1050, 1061, 1103, 1160, 1175, 1188, 1191, 1198, 1209, 1228, 1241, 1264, 1294, 1326, 1332, 1348, 1359, 1375, 1396, 1407, 1455, 1483, 1487, 1496, 1508, 1529, 1533, 1617, 1630, 1648, 1649, 1690, 1746, 1793, 3046, 3069, 3094, 3157, 3180, 3184, 3192, 3201, 3208, 3212, 3244, 3270, 3431, 3549, 3600
Zero-point energy: 7.604 eV
Entropy at 298.15 K (vibrations below 60 cm^-1 counted as 60): 577.4 J/(mol K)
Rotational constants (GHz): 0.849, 0.184, 0.167

35
COC(=O)n1c(CC(=O)c2ccccc2)ccc1NN C14H15N3O3
H -0.299 1.101 -3.134
H 3.424 0.673 1.334
H 0.159 0.229 4.379
H 2.815 -0.884 0.734
C 0.783 -2.083 -2.660
C 1.313 -2.321 -3.919
H -1.981 1.527 5.583
O 1.470 -0.023 2.845
C 2.791 0.194 0.594
H 1.764 -3.277 -4.143
H -2.268 -0.020 5.140
H 0.635 0.669 -5.366
H -1.804 0.890 -1.259
N -0.470 0.734 1.887
C -1.239 0.823 3.054
C 0.876 0.413 1.890
C -2.585 1.041 1.264
H -0.184 1.480 -0.937
H -3.365 1.169 3.370
C 0.200 -0.849 -2.362
C 1.261 -1.329 -4.896
N -0.655 0.817 4.309
C -2.541 1.023 2.696
H -3.466 1.156 0.656
H 0.807 -2.839 -1.888
O 1.442 0.668 0.709
C -1.332 0.866 0.774
O -0.349 -1.549 -0.179
C -0.355 -0.646 -0.989
H 1.671 -1.515 -5.878
N -1.536 0.638 5.396
H 3.100 0.457 -0.411
C 0.679 -0.100 -4.608
C 0.151 0.141 -3.344
C -0.915 0.726 -0.644

## C#C[C@@H](C=O)/C=C\C(N)=O, C7H7NO2

Vibrational wavenumbers, cm⁻¹: 17, 42, 78, 120, 158, 189, 248, 256, 326, 356, 440, 490, 531, 558, 613, 646, 670, 715, 753, 804, 824, 892, 993, 1016, 1031, 1089, 1124, 1247, 1257, 1281, 1325, 1405, 1464, 1630, 1695, 1751, 1791, 2175, 2959, 3060, 3167, 3188, 3462, 3609, 3747
Zero-point energy: 3.421 eV
Entropy at 298.15 K (vibrations below 60 cm^-1 counted as 60): 428.9 J/(mol K)
Rotational constants (GHz): 2.508, 0.801, 0.716

17
C#C[C@@H](C=O)/C=C\C(N)=O C7H7NO2
O 1.345 -0.290 1.566
C -0.108 -0.992 -2.311
C -0.938 0.039 -0.234
C 1.127 0.892 -1.390
C -0.401 -1.507 -3.360
H 0.804 0.349 3.895
C 0.260 -0.329 -1.060
C -0.942 0.227 1.088
H -0.839 0.774 3.573
N 0.015 0.343 3.274
H 1.957 0.671 -2.081
H -0.663 -1.976 -4.276
C 0.248 0.071 1.962
H 0.920 -0.979 -0.482
H -1.860 0.197 -0.779
O 0.945 1.994 -0.950
H -1.870 0.517 1.564

## CC(=O)CCC(=O)Cc1ccccc1, C12H14O2

Vibrational wavenumbers, cm⁻¹: 14, 25, 36, 46, 74, 88, 112, 204, 236, 285, 311, 367, 411, 427, 453, 460, 489, 572, 611, 628, 665, 713, 740, 763, 786, 824, 862, 890, 898, 932, 958, 990, 998, 1007, 1018, 1030, 1050, 1068, 1103, 1138, 1173, 1197, 1200, 1212, 1221, 1224, 1261, 1308, 1332, 1363, 1378, 1396, 1411, 1446, 1458, 1474, 1476, 1487, 1488, 1533, 1632, 1653, 1767, 1773, 3043, 3048, 3054, 3056, 3093, 3109, 3117, 3121, 3164, 3171, 3173, 3187, 3196, 3208
Zero-point energy: 6.316 eV
Entropy at 298.15 K (vibrations below 60 cm^-1 counted as 60): 498.3 J/(mol K)
Rotational constants (GHz): 1.786, 0.315, 0.302

28
CC(=O)CCC(=O)Cc1ccccc1 C12H14O2
C -0.320 -2.513 -2.095
H -0.191 -4.358 -3.164
C 0.614 0.923 1.664
H 0.842 -1.200 1.463
C -0.498 -0.333 -0.881
H -0.818 0.708 -0.955
C -0.488 0.809 2.508
H -1.711 -0.974 -2.557
H 0.542 -2.961 -3.982
H -0.051 -0.597 -2.975
O 1.850 -0.334 -1.285
H -0.880 -0.173 2.740
H -1.037 4.083 3.194
H -1.098 -0.798 -0.099
C -1.081 1.941 3.058
H 2.328 -0.283 1.153
H -1.934 1.836 3.714
C -0.577 3.203 2.768
C 0.960 -0.330 -0.462
H 0.925 4.305 1.700
O -0.048 -3.017 -1.027
H 1.971 2.294 0.724
C 1.247 -0.286 1.024
C -0.679 -1.046 -2.204
H -1.207 -3.121 -3.955
C 1.115 2.195 1.379
C 0.525 3.327 1.927
C -0.301 -3.300 -3.377

## O=Cc1cc([SiH3])[nH]n1, C4H6N2OSi

Vibrational wavenumbers, cm⁻¹: 36, 113, 126, 156, 239, 303, 416, 533, 585, 623, 664, 698, 728, 774, 853, 939, 954, 972, 1008, 1017, 1020, 1134, 1217, 1250, 1364, 1414, 1454, 1491, 1562, 1756, 2253, 2276, 2278, 2976, 3272, 3657
Zero-point energy: 2.610 eV
Entropy at 298.15 K (vibrations below 60 cm^-1 counted as 60): 378.0 J/(mol K)
Rotational constants (GHz): 4.935, 0.913, 0.778

14
O=Cc1cc([SiH3])[nH]n1 C4H6N2OSi
O 3.366 1.050 -0.810
H 3.491 -0.947 -0.521
Si -2.481 0.523 0.389
H -2.586 1.479 1.504
H -3.239 -0.703 0.707
C -0.711 0.013 0.138
N -0.284 -1.281 0.254
C 2.884 -0.028 -0.546
C 0.426 0.729 -0.188
H 0.512 1.785 -0.366
C 1.463 -0.222 -0.240
H -3.013 1.136 -0.838
H -0.844 -2.083 0.485
N 1.016 -1.451 0.033

## O[C@@H](CBr)c1ccncc1, C7H8BrNO

Vibrational wavenumbers, cm⁻¹: 35, 84, 90, 186, 238, 252, 370, 383, 398, 490, 538, 594, 676, 684, 760, 818, 846, 880, 893, 983, 1007, 1008, 1017, 1090, 1101, 1127, 1184, 1220, 1237, 1245, 1246, 1284, 1362, 1374, 1427, 1445, 1468, 1532, 1614, 1649, 3019, 3101, 3171, 3177, 3177, 3187, 3225, 3793
Zero-point energy: 3.824 eV
Entropy at 298.15 K (vibrations below 60 cm^-1 counted as 60): 409.3 J/(mol K)
Rotational constants (GHz): 3.025, 0.377, 0.352

18
O[C@@H](CBr)c1ccncc1 C7H8BrNO
C 2.546 0.222 -0.085
O -1.170 1.349 -1.455
C 0.372 -0.181 1.474
H -1.843 0.902 0.448
C -1.799 -0.876 -0.741
H -1.240 -1.309 -1.565
H -0.463 -0.346 2.142
H 3.433 0.381 -0.685
N 2.753 -0.212 1.160
C 0.171 0.268 0.173
C -1.226 0.477 -0.351
C 1.669 -0.404 1.916
H -2.055 1.396 -1.831
H 1.183 0.837 -1.635
C 1.289 0.474 -0.625
H -1.836 -1.559 0.101
H 1.850 -0.746 2.926
Br -3.633 -0.674 -1.367